Calculated reaction enthalpies from bond strengths (gas phase, 298.15 K, bond dissociation enthalpies in kJ/mol, machine-learned potential, ±2 kJ/mol):

CC(=O)OCC(=O)CCCO + BrBr (bromine) -> OCBr + CC(=O)OCC(=O)CCBr: ΔH -25.1 kJ/mol
  broken: C-C in CC(=O)OCC(=O)CCCO 365.4, Br-Br in BrBr (bromine) 192.5
  formed: C-Br in OCBr 287.5, C-Br in CC(=O)OCC(=O)CCBr 295.5

NC(=O)CC(N)CCc1ccccc1 + F (hydrogen fluoride) -> NC(=O)CC(N)F + CCc1ccccc1 (ethylbenzene): ΔH 18.7 kJ/mol
  broken: C-C in NC(=O)CC(N)CCc1ccccc1 351.5, F-H in F (hydrogen fluoride) 570.3
  formed: C-F in NC(=O)CC(N)F 477.3, C-H in CCc1ccccc1 (ethylbenzene) 425.8

CC1CC1C(=O)O + [H][H] (hydrogen) -> O (water) + CC1CC1C=O: ΔH 22.6 kJ/mol
  broken: O-C in CC1CC1C(=O)O 458.0, H-H in [H][H] (hydrogen) 435.4
  formed: O-H in O (water) 496.4, C-H in CC1CC1C=O 374.4

CC(=O)Oc1ncc([N+](=O)[O-])cn1 + N (ammonia) -> CN (methylamine) + O=COc1ncc([N+](=O)[O-])cn1: ΔH 81.2 kJ/mol
  broken: C-C in CC(=O)Oc1ncc([N+](=O)[O-])cn1 393.5, N-H in N (ammonia) 448.6
  formed: C-N in CN (methylamine) 352.4, C-H in O=COc1ncc([N+](=O)[O-])cn1 408.5

C=C(COC=CC=O)C(C)(C)C + C (methane) -> C=C(CC)C(C)(C)C + O=CC=CO: ΔH -43.9 kJ/mol
  broken: C-O in C=C(COC=CC=O)C(C)(C)C 228.2, C-H in C (methane) 438.0
  formed: C-C in C=C(CC)C(C)(C)C 315.9, O-H in O=CC=CO 394.2